Computed conformers (isolated molecules, atoms numbered as in the SMILES, hydrogens last, from a machine-learned potential, ±0.004 eV)

CC(=O)c1cccc(S(C)(=O)=O)n1:

conformer: shape, energy above the lowest (eV)
1: C1-C2-C4-C5 -178°; C7-C8-S9-C10 -130°, 0.000
2: C1-C2-C4-C5 -11°; C7-C8-S9-C10 -145°, 0.212

CC(=O)c1cccc(S)n1:

1: C1-C2-C4-C5 180°; C7-C8-S9-H17 -180°, 0.000
2: C1-C2-C4-C5 -179°; C7-C8-S9-H17 0°, 0.034
3: C1-C2-C4-C5 0°; C7-C8-S9-H17 179°, 0.217

CC(C)(C)c1cccc(Br)n1:

1: C1-C2-C5-C6 0°, 0.000
2: C1-C2-C5-C6 -180°, 0.045

CC(C)(C)c1cccc(C(C)(C)C)n1:

1: C1-C2-C5-C6 0°; C8-C9-C10-C11 1°, 0.000
2: C1-C2-C5-C6 0°; C8-C9-C10-C11 -180°, 0.037

CC(C)(C)c1cccc(Cc2ccccc2)n1:

1: C1-C2-C5-C6 -125°; C8-C9-C10-C11 -103°; C9-C10-C11-C12 -77°, 0.000
2: C1-C2-C5-C6 -1°; C8-C9-C10-C11 107°; C9-C10-C11-C12 -92°, 0.003
3: C1-C2-C5-C6 0°; C8-C9-C10-C11 -69°; C9-C10-C11-C12 -63°, 0.007
4: C1-C2-C5-C6 1°; C8-C9-C10-C11 -2°; C9-C10-C11-C12 -82°, 0.008
5: C1-C2-C5-C6 -119°; C8-C9-C10-C11 60°; C9-C10-C11-C12 -111°, 0.012

CC(C)(C)c1cccc(S)n1:

1: C1-C2-C5-C6 0°; C8-C9-S10-H24 180°, 0.000
2: C1-C2-C5-C6 180°; C8-C9-S10-H24 180°, 0.042
3: C1-C2-C5-C6 -179°; C8-C9-S10-H24 1°, 0.078